**Enthalpies of isomers (computed, gas phase, 298.15 K, ±0.3 kcal/mol)**

**C14H32N3O4PSSi**

isomer: enthalpy above the lowest of these (kcal/mol)
- CCO[C@]1(C(N)=O)[C@H]([P@](C)[C@H](NC)S(N)(=O)=O)CC[C@H]1[Si](C)(C)C: 0.0
- CCO[C@]1(C(N)=O)[C@H]([P@@](C)[C@@H](NC)S(N)(=O)=O)CC[C@H]1[Si](C)(C)C: 1.0
- CCO[C@]1(C(N)=O)[C@H]([P@](C)[C@H](NC)S(N)(=O)=O)CC[C@@H]1[Si](C)(C)C: 1.2
- CCO[C@]1(C(N)=O)[C@H]([P@@](C)[C@H](NC)S(N)(=O)=O)CC[C@@H]1[Si](C)(C)C: 1.8

**C13H17F3N4O**

- Cn1ncc(C(F)(F)F)c1[C@H](O)CC[C@H]1CCN(C#N)C1: 0.0
- Cn1ncc(C(F)(F)F)c1[C@H](O)CC[C@@H]1CCN(C#N)C1: 0.4

**C16H21BrN4S**

- CCc1ncc(C[C@H]2CC[C@@H](Br)[C@@H](Cc3cnsn3)C2)cn1: 0.0
- CCc1ncc(C[C@H]2CC[C@H](Br)[C@@H](Cc3cnsn3)C2)cn1: 0.4
- CCc1ncc(C[C@H]2CC[C@H](Br)[C@H](Cc3cnsn3)C2)cn1: 1.4

**C13H15NO4**

- COc1ccc([C@H]2COC(=O)[C@H]2NC(C)=O)cc1: 0.0
- COc1ccc([C@H]2COC(=O)[C@@H]2NC(C)=O)cc1: 2.0